Computed heats of reaction (isolated molecules, 298.15 K, machine-learned potential, ±0.7 kcal/mol)

| reaction | heat of reaction (kcal/mol) | Gibbs energy of reaction (kcal/mol) |
| --- | --- | --- |
| COC(=O)c1cccc(C(=O)NCC=O)c1 + O → COC(=O)c1cccc(C(=O)NCC(O)O)c1 | -8.7 | 3.4 |
| C=C(CO)COC=C[SiH3] + Cl → OCC(CCl)COC=C[SiH3] | -14.3 | -3.2 |
| C=Cc1ccc(C(=O)OC)cn1 + Cl → COC(=O)c1ccc(C(C)Cl)nc1 | -13.8 | -3.1 |